Geometry (computed, gas phase, Å, at the energy minimum)

27
C8H16N2O
C -0.331 -1.274 -0.450
C -1.918 1.220 -0.655
H 0.622 0.431 -1.335
H -1.326 -0.924 -2.316
H -0.157 2.109 0.252
H -1.640 1.563 -1.656
H -1.297 -1.379 1.363
N 1.507 0.004 0.469
H 1.490 -0.687 1.201
C -1.606 -1.190 -1.292
C -0.665 1.146 0.211
N -0.518 -1.826 0.898
H 4.589 0.737 0.801
C 2.515 0.903 0.379
O 2.511 1.815 -0.433
H 0.384 -1.931 -0.949
H -3.459 -0.098 -1.413
H -0.933 0.878 1.238
H -0.743 -2.810 0.840
H 3.584 -0.227 1.905
H -2.614 1.955 -0.251
H -2.074 -2.175 -1.335
C -2.586 -0.147 -0.762
C 0.313 0.109 -0.339
H 3.654 1.538 2.054
H -2.956 -0.448 0.224
C 3.653 0.707 1.352

Structure: CC(=O)N[C@@H]1CCCC[C@@H]1N

33
C10H20N2O
H 0.671 -1.442 -1.330
H 2.371 0.143 1.631
H 1.756 2.109 0.219
N -0.253 0.499 1.237
C -1.379 1.424 3.179
H -1.092 0.747 0.736
C -0.285 0.563 2.594
H 0.146 0.474 -2.764
H -0.214 1.476 -1.370
C 0.626 -0.434 0.550
H -2.679 -2.320 -0.216
H 2.498 0.281 -2.106
C -1.616 -2.104 -0.137
C 0.115 -0.593 -0.891
H -2.047 1.835 2.425
H 0.578 -1.394 1.066
H -0.918 2.241 3.730
C 0.415 0.654 -1.725
H -1.310 -1.778 -2.824
C 1.882 1.066 -1.657
H -2.898 -1.345 -2.166
H 2.032 1.966 -2.254
N -1.324 -0.889 -0.886
H 3.376 1.562 -0.177
O 0.525 -0.015 3.301
C 2.323 1.284 -0.219
H -1.379 -1.978 0.917
H -1.949 0.827 3.887
H -1.058 -2.972 -0.519
H 2.695 -0.792 0.178
C 2.085 0.018 0.588
C -1.859 -1.029 -2.233
H -1.835 -0.082 -2.764

Structure: CC(=O)N[C@@H]1CCCC[C@@H]1N(C)C

31
C10H17NO3
H -2.944 -0.417 2.368
O 1.968 0.916 -1.528
H -0.755 -2.015 -0.230
H -2.949 -1.540 1.021
C 1.849 2.895 -0.199
H 2.722 2.669 0.410
H -0.157 -0.228 -1.734
C -0.988 -0.842 1.559
N 0.060 1.265 -0.355
H 1.124 3.437 0.405
H -2.533 -0.630 -1.377
H 3.524 -0.934 -0.777
C 1.312 1.602 -0.761
O 1.147 -2.501 -1.467
H -2.278 1.092 -1.613
O 1.054 -1.269 0.416
C -2.782 0.514 0.422
H 3.439 -1.901 0.700
H -2.438 1.460 0.853
C 3.188 -1.881 -0.357
C 1.708 -1.945 -0.559
H -0.521 0.037 2.012
H -0.400 1.868 0.302
C -0.600 0.043 -0.777
H 2.172 3.524 -1.025
C -0.353 -1.101 0.209
H 3.663 -2.701 -0.886
H -3.856 0.625 0.276
H -0.784 -1.686 2.217
C -2.103 0.266 -0.924
C -2.490 -0.621 1.398

Structure: CC(=O)N[C@@H]1CCCC[C@@H]1OC(C)=O

31
C10H17NO3
C 1.137 2.820 -2.340
H -0.991 -0.296 -1.307
H 1.345 -0.781 -0.870
H -3.980 -0.028 1.015
H 0.097 0.385 1.452
H 0.313 3.479 -2.605
H -0.991 -2.246 0.380
H -2.772 -1.953 2.085
C -2.225 -1.086 1.715
N 1.217 -0.727 0.127
H 4.354 -0.682 0.666
C -0.882 0.369 -0.448
H 1.817 2.715 -3.178
H 1.651 3.260 -1.488
C -0.077 -0.324 0.639
H 3.800 -2.347 0.571
H -0.263 -1.985 1.964
O 2.173 -0.815 2.171
C -3.022 -0.375 0.628
C 2.268 -0.931 0.959
H -2.080 1.552 0.853
H -2.783 1.295 -0.739
C 0.599 1.474 -1.960
H -2.085 -0.412 2.565
H 3.517 -1.253 -0.796
C -2.238 0.807 0.069
C -0.863 -1.516 1.185
C 3.562 -1.324 0.289
O 0.852 0.440 -2.532
H -3.241 -1.081 -0.178
O -0.207 1.567 -0.893

Structure: CC(=O)N[C@@H]1CCCC[C@H]1OC(C)=O

29
C10H16O3
C -0.737 -1.868 -1.414
H -0.600 -1.542 1.342
H -2.910 3.253 -0.177
C 1.388 0.307 1.702
H 0.906 -2.390 1.592
H 1.350 2.339 1.033
H 0.988 1.092 -0.916
H 2.885 1.534 0.749
H -0.533 0.001 -2.510
H 0.965 -0.889 -2.299
O -0.815 0.755 0.019
C 0.030 -0.610 -1.805
H -2.329 2.435 1.297
C 1.098 -0.563 0.487
H -0.520 -3.564 -0.093
H 2.430 2.026 2.403
C -2.545 2.320 0.237
C 0.040 -2.673 -0.378
H -0.931 -2.469 -2.303
O 1.094 -0.054 2.819
H 2.075 -0.838 0.066
C 0.389 0.241 -0.599
H -3.302 1.544 0.139
C -1.302 1.904 -0.489
C 0.334 -1.828 0.856
H -1.707 -1.587 -0.998
O -0.787 2.505 -1.397
H 0.980 -3.017 -0.821
C 2.065 1.634 1.460

Structure: CC(=O)O[C@@H]1CCCC[C@@H]1C(C)=O

29
C10H16O3
H -0.256 -0.582 2.946
H 2.145 1.135 -1.036
H -1.710 -0.426 -3.597
O -0.197 -0.099 -1.547
H 3.339 0.958 1.160
C -0.766 0.067 -3.816
C -1.845 -0.395 0.746
H -0.055 -0.696 -4.127
H 1.935 2.004 1.269
H -3.625 -1.564 0.947
C 2.249 0.967 1.123
H 1.987 0.478 3.212
H -0.895 0.796 -4.609
H 2.064 -0.915 2.147
O 0.083 1.910 -2.524
H -0.256 1.064 2.331
C 0.150 0.064 2.165
C -2.552 -1.714 0.887
H 0.022 -1.449 0.633
C 1.672 0.102 2.238
H -2.193 -2.238 1.774
H 2.146 -0.524 -0.434
C 0.258 0.458 -0.296
C -0.250 0.756 -2.588
C 1.773 0.486 -0.244
H -2.309 -2.338 0.026
O -2.442 0.652 0.630
C -0.326 -0.424 0.790
H -0.148 1.466 -0.206

Structure: CC(=O)O[C@@H]1CCCC[C@H]1C(C)=O